Calculated isomers of C8H8O2 (gas phase, 298.15 K, machine-learned potential, ±0.009 eV)

isomer: relative enthalpy (eV)
[O-]/[O+]=C\Cc1ccccc1: 0.000
[O-]/[O+]=C/Cc1ccccc1: 0.165